# Geometry and vibrations (calculated, isolated molecules, Å, at the energy minimum)

## N/C=N\C[C@@H]1CO1, C4H8N2O

15
N/C=N\C[C@@H]1CO1 C4H8N2O
N -0.1904 1.9675 0.6218
C -1.1290 1.6748 -0.3356
N -1.5266 0.5259 -0.7255
C -0.9286 -0.6326 -0.0774
C 0.4481 -0.9593 -0.5814
C 1.3885 -1.7115 0.2442
O 1.5473 -0.2972 0.0760
H 0.1052 2.9246 0.6721
H 0.5379 1.2886 0.7867
H -1.6131 2.5458 -0.7665
H -0.8736 -0.5084 1.0116
H -1.5706 -1.4903 -0.2807
H 0.5601 -1.0024 -1.6583
H 2.1592 -2.3083 -0.2246
H 1.0856 -2.0171 1.2377

Vibrational wavenumbers, cm⁻¹: 87, 161, 207, 273, 382, 399, 478, 558, 634, 687, 784, 864, 931, 979, 997, 1007, 1097, 1110, 1157, 1159, 1186, 1273, 1286, 1292, 1349, 1426, 1448, 1494, 1532, 1664, 1724, 2991, 3075, 3116, 3143, 3154, 3212, 3539, 3691
Zero-point energy: 3.444 eV
Entropy at 298.15 K (vibrations below 60 cm^-1 counted as 60): 343.9 J/(mol K)
Rotational constants (GHz): 5.271, 1.998, 1.589

## N/C=N\CCCO, C4H10N2O

17
N/C=N\CCCO C4H10N2O
N 1.5213 -2.3493 0.3746
C 1.2864 -1.4843 -0.6601
N 0.4672 -0.5083 -0.6759
C -0.3393 -0.2994 0.5214
C -1.3334 0.8332 0.3154
C -0.6684 2.1318 -0.1172
O -0.2242 2.0940 -1.4580
H 2.0199 -3.1961 0.1784
H 0.8728 -2.3866 1.1391
H 1.9092 -1.6545 -1.5313
H 0.3188 -0.0552 1.3654
H -0.8817 -1.2158 0.7899
H -2.0640 0.5482 -0.4436
H -1.8732 0.9968 1.2510
H 0.1636 2.3580 0.5629
H -1.3787 2.9549 -0.0468
H 0.2039 1.2325 -1.5652

Vibrational wavenumbers, cm⁻¹: 61, 100, 158, 234, 292, 337, 378, 398, 498, 573, 641, 666, 827, 899, 926, 970, 978, 1075, 1093, 1124, 1131, 1224, 1251, 1269, 1306, 1382, 1397, 1400, 1424, 1474, 1483, 1495, 1523, 1644, 1729, 2962, 2974, 3001, 3039, 3084, 3090, 3159, 3612, 3671, 3734
Zero-point energy: 4.072 eV
Entropy at 298.15 K (vibrations below 60 cm^-1 counted as 60): 367.2 J/(mol K)
Rotational constants (GHz): 5.964, 1.386, 1.187

## N/C=N/CCO, C3H8N2O

14
N/C=N/CCO C3H8N2O
N -1.4314 1.8378 1.3258
C -1.0838 1.0211 0.2805
N -0.3832 -0.0254 0.4331
C 0.0021 -0.7481 -0.7654
C 1.5056 -0.9512 -0.7466
O 1.9060 -1.6392 0.4207
H -2.2518 2.4025 1.2077
H -1.3136 1.4375 2.2410
H -1.4242 1.3736 -0.6966
H -0.4794 -1.7275 -0.7501
H -0.2947 -0.2265 -1.6843
H 2.0029 0.0224 -0.8127
H 1.8187 -1.5545 -1.5973
H 1.4268 -1.2222 1.1440

Vibrational wavenumbers, cm⁻¹: 82, 122, 198, 308, 361, 417, 470, 536, 556, 588, 866, 915, 990, 1038, 1104, 1127, 1164, 1231, 1261, 1302, 1372, 1383, 1413, 1444, 1489, 1517, 1637, 1750, 2982, 3006, 3055, 3070, 3100, 3587, 3713, 3789
Zero-point energy: 3.282 eV
Entropy at 298.15 K (vibrations below 60 cm^-1 counted as 60): 342.7 J/(mol K)
Rotational constants (GHz): 9.872, 1.683, 1.529

## N/C=N/CCl, C2H5ClN2

10
N/C=N/CCl C2H5ClN2
N 0.8217 1.1906 -1.3792
C 0.0580 0.5491 -0.4549
N 0.5348 -0.3446 0.3185
C -0.3879 -0.8839 1.2636
Cl -0.9049 -2.5372 0.7721
H 1.7200 0.7854 -1.5766
H 0.3603 1.6620 -2.1329
H -0.9786 0.8922 -0.4055
H 0.0861 -1.0068 2.2307
H -1.3094 -0.3068 1.3643

Vibrational wavenumbers, cm⁻¹: 74, 194, 318, 359, 386, 566, 594, 732, 968, 1012, 1028, 1188, 1229, 1312, 1328, 1407, 1512, 1634, 1736, 3034, 3058, 3148, 3599, 3733
Zero-point energy: 2.117 eV
Entropy at 298.15 K (vibrations below 60 cm^-1 counted as 60): 323.7 J/(mol K)
Rotational constants (GHz): 15.062, 1.684, 1.610

## N/C=N\CF, C2H5FN2

10
N/C=N\CF C2H5FN2
N 0.5154 -0.9763 -0.9933
C 0.1851 -1.0228 0.3321
N -0.2984 -0.1056 1.0747
C -0.6017 1.1769 0.5563
F 0.2945 1.6421 -0.4325
H 0.6515 -0.0747 -1.4139
H 1.0707 -1.7299 -1.3517
H 0.3286 -1.9996 0.7828
H -1.5897 1.1770 0.0926
H -0.5559 1.9128 1.3530

Vibrational wavenumbers, cm⁻¹: 49, 262, 349, 426, 481, 615, 742, 942, 978, 987, 1110, 1152, 1271, 1298, 1418, 1448, 1518, 1642, 1748, 3052, 3137, 3150, 3601, 3727
Zero-point energy: 2.176 eV
Entropy at 298.15 K (vibrations below 60 cm^-1 counted as 60): 311.0 J/(mol K)
Rotational constants (GHz): 8.879, 4.604, 3.184

## N/C=N\CS, C2H6N2S

11
N/C=N\CS C2H6N2S
N 1.3848 -0.5180 -0.6154
C 0.1161 -0.5466 -1.1362
N -0.9841 -0.3530 -0.5166
C -0.9210 -0.1050 0.9017
S -0.1757 1.4986 1.3898
H 2.1346 -0.5108 -1.2828
H 1.5271 0.0937 0.1732
H 0.0626 -0.8072 -2.1880
H -1.9265 -0.1358 1.3061
H -0.3116 -0.8513 1.4223
H -0.9063 2.2355 0.5459

Vibrational wavenumbers, cm⁻¹: 117, 216, 250, 310, 420, 537, 597, 667, 688, 833, 960, 975, 1052, 1106, 1257, 1276, 1315, 1426, 1497, 1652, 1719, 2706, 3016, 3137, 3152, 3555, 3687
Zero-point energy: 2.363 eV
Entropy at 298.15 K (vibrations below 60 cm^-1 counted as 60): 323.4 J/(mol K)
Rotational constants (GHz): 7.345, 2.738, 2.215